Computed isomers of C10H9NOS (gas phase, 298.15 K, ±2 kJ/mol)

isomer                ΔH relative to the lowest isomer listed (kJ/mol)
OCc1csc(-c2ccccc2)n1  9
Oc1csc(Cc2ccccc2)n1   0
OCc1nc(-c2ccccc2)cs1  12
COc1nc(-c2ccccc2)cs1  32